Electron affinities of radicals, calculated (gas phase, 298.15 K, from a machine-learned potential, ±0.4 kcal/mol):

radical        anion           electron affinity (kcal/mol)
CCC1C=C1C[NH]  CCC1C=C1C[NH-]  23.6